Conformers (calculated, gas phase, atoms numbered as in the SMILES, hydrogens last, machine-learned potential, ±0.1 kcal/mol)

**Clc1ccc([SiH2]Cc2ccco2)cc1**

conformer,shape,energy above the lowest (kcal/mol)
1,C4-C5-Si6-C7 -114°; C5-Si6-C7-C8 -52°; Si6-C7-C8-C9 114°,0.00
2,C4-C5-Si6-C7 109°; C5-Si6-C7-C8 50°; Si6-C7-C8-C9 -113°,0.02
3,C4-C5-Si6-C7 111°; C5-Si6-C7-C8 52°; Si6-C7-C8-C9 80°,0.32
4,C4-C5-Si6-C7 -145°; C5-Si6-C7-C8 55°; Si6-C7-C8-C9 82°,1.45

**FC(F)(F)C[SiH2]S**

conformer,shape,energy above the lowest (kcal/mol)
1,F1-C2-C5-Si6 176°; C2-C5-Si6-S7 -78°; C5-Si6-S7-H12 63°,0.00
2,F1-C2-C5-Si6 -59°; C2-C5-Si6-S7 180°; C5-Si6-S7-H12 72°,0.41
3,F1-C2-C5-Si6 -60°; C2-C5-Si6-S7 180°; C5-Si6-S7-H12 178°,0.86
4,F1-C2-C5-Si6 180°; C2-C5-Si6-S7 65°; C5-Si6-S7-H12 162°,1.03
5,F1-C2-C5-Si6 63°; C2-C5-Si6-S7 80°; C5-Si6-S7-H12 72°,1.10

**FC(F)(F)C[SiH2]c1ccccc1**

conformer,shape,energy above the lowest (kcal/mol)
1,F1-C2-C5-Si6 60°; C2-C5-Si6-C7 180°; C5-Si6-C7-C8 88°,0.00
2,F1-C2-C5-Si6 -178°; C2-C5-Si6-C7 74°; C5-Si6-C7-C8 95°,0.06
3,F1-C2-C5-Si6 -179°; C2-C5-Si6-C7 68°; C5-Si6-C7-C8 74°,0.14

**FC(F)(F)OC[SiH2]c1ccc(Cl)cc1**

conformer,shape,energy above the lowest (kcal/mol)
1,F1-C2-O5-C6 60°; C2-O5-C6-Si7 -179°; O5-C6-Si7-C8 63°; C6-Si7-C8-C9 -66°,0.00
2,F1-C2-O5-C6 179°; C2-O5-C6-Si7 -178°; O5-C6-Si7-C8 59°; C6-Si7-C8-C9 109°,0.03
3,F1-C2-O5-C6 -180°; C2-O5-C6-Si7 180°; O5-C6-Si7-C8 -180°; C6-Si7-C8-C9 89°,0.41
4,F1-C2-O5-C6 -58°; C2-O5-C6-Si7 -79°; O5-C6-Si7-C8 -44°; C6-Si7-C8-C9 89°,1.60
5,F1-C2-O5-C6 67°; C2-O5-C6-Si7 -69°; O5-C6-Si7-C8 -48°; C6-Si7-C8-C9 102°,1.66

**FC(F)(F)O[SiH2]CCl**

conformer,shape,energy above the lowest (kcal/mol)
1,F1-C2-O5-Si6 -56°; C2-O5-Si6-C7 -62°; O5-Si6-C7-Cl8 -176°,0.00
2,F1-C2-O5-Si6 -61°; C2-O5-Si6-C7 179°; O5-Si6-C7-Cl8 -180°,0.49
3,F1-C2-O5-Si6 60°; C2-O5-Si6-C7 67°; O5-Si6-C7-Cl8 60°,1.07

**FC(F)(F)O[SiH2]Cc1ccc(Cl)cc1**

conformer,shape,energy above the lowest (kcal/mol)
1,F1-C2-O5-Si6 70°; C2-O5-Si6-C7 79°; O5-Si6-C7-C8 177°; Si6-C7-C8-C9 87°,0.00
2,F1-C2-O5-Si6 166°; C2-O5-Si6-C7 -81°; O5-Si6-C7-C8 -57°; Si6-C7-C8-C9 -88°,0.13
3,F1-C2-O5-Si6 180°; C2-O5-Si6-C7 -179°; O5-Si6-C7-C8 180°; Si6-C7-C8-C9 89°,0.36
4,F1-C2-O5-Si6 175°; C2-O5-Si6-C7 -118°; O5-Si6-C7-C8 60°; Si6-C7-C8-C9 84°,0.44